Computed proton affinities (gas phase, 298.15 K, ±2 kJ/mol):

CC(=O)OB(O[Si](C)(C)CC(=O)O)C1CCC2CCCC21

| ion formed | atom | proton affinity (kJ/mol) |
| --- | --- | --- |
| CC(=[OH+])OB(O[Si](C)(C)CC(=O)O)C1CCC2CCCC21 | O | 891 |
| CC(=O)OB(O[Si](C)(C)CC(O)=[OH+])C1CCC2CCCC21 | O | 823 |
| CC(=O)OB([OH+][Si](C)(C)CC(=O)O)C1CCC2CCCC21 | O | 819 |
| CC(=O)[OH+]B(O[Si](C)(C)CC(=O)O)C1CCC2CCCC21 | O | 792 |

CCC1CC(Br)CO1

| ion formed | atom | proton affinity (kJ/mol) |
| --- | --- | --- |
| CCC1CC(Br)C[OH+]1 | O | 828 |

N#CSc1nccc(C#N)c1OC(F)(F)F

| ion formed | atom | proton affinity (kJ/mol) |
| --- | --- | --- |
| N#CSc1[nH+]ccc(C#N)c1OC(F)(F)F | N | 837 |
| N#Cc1ccnc(SC#[NH+])c1OC(F)(F)F | N | 788 |
| N#CSc1nccc(C#[NH+])c1OC(F)(F)F | N | 748 |
| N#C[SH+]c1nccc(C#N)c1OC(F)(F)F | S | 666 |
| N#CSc1nccc(C#N)c1[OH+]C(F)(F)F | O | 663 |

C=CCC(=NO)C(N)=O

| ion formed | atom | proton affinity (kJ/mol) |
| --- | --- | --- |
| C=CCC(=NO)C(N)=[OH+] | O | 889 |
| C=CCC(=[NH+]O)C(N)=O | N | 875 |

OC(c1ncon1)c1cccc2nn[nH]c12

| ion formed | atom | proton affinity (kJ/mol) |
| --- | --- | --- |
| OC(c1ncon1)c1cccc2[nH+]n[nH]c12 | N | 933 |
| OC(c1ncon1)c1cccc2n[nH+][nH]c12 | N | 886 |
| OC(c1noc[nH+]1)c1cccc2nn[nH]c12 | N | 832 |
| OC(c1nco[nH+]1)c1cccc2nn[nH]c12 | N | 813 |
| [OH2+]C(c1ncon1)c1cccc2nn[nH]c12 | O | 766 |

COCC=C=Cc1ccccc1

| ion formed | atom | proton affinity (kJ/mol) |
| --- | --- | --- |
| C[OH+]CC=C=Cc1ccccc1 | O | 835 |

C#CC1(Oc2cn[nH]c2)CCSC1

| ion formed | atom | proton affinity (kJ/mol) |
| --- | --- | --- |
| C#CC1(Oc2c[nH][nH+]c2)CCSC1 | N | 908 |
| C#CC1(Oc2cn[nH]c2)CC[SH+]C1 | S | 848 |
| C#CC1([OH+]c2cn[nH]c2)CCSC1 | O | 822 |

COCC(=O)OCN(C)C

| ion formed | atom | proton affinity (kJ/mol) |
| --- | --- | --- |
| COCC(=O)OC[NH+](C)C | N | 940 |

CC(C)(C)c1cc(C(=O)Nc2ccc3c(c2)CCNC3)cnc1Cl

| ion formed | atom | proton affinity (kJ/mol) |
| --- | --- | --- |
| CC(C)(C)c1cc(C(=O)Nc2ccc3c(c2)CC[NH2+]C3)cnc1Cl | N | 952 |
| CC(C)(C)c1cc(C(=O)Nc2ccc3c(c2)CCNC3)c[nH+]c1Cl | N | 927 |
| CC(C)(C)c1cc(C(=[OH+])Nc2ccc3c(c2)CCNC3)cnc1Cl | O | 907 |

O=C(Cc1ccco1)SCC1CO1

| ion formed | atom | proton affinity (kJ/mol) |
| --- | --- | --- |
| [OH+]=C(Cc1ccco1)SCC1CO1 | O | 883 |
| O=C(Cc1ccco1)[SH+]CC1CO1 | S | 823 |

C=Cc1nnco1

| ion formed | atom | proton affinity (kJ/mol) |
| --- | --- | --- |
| C=Cc1[nH+]nco1 | N | 877 |
| C=Cc1n[nH+]co1 | N | 866 |